**Conformers, computed (isolated molecules, atoms numbered as in the SMILES, hydrogens last, from a machine-learned potential, ±0.4 kJ/mol)**

**NC(=O)N[C@@H]1CC[C@H](OCCO)C[C@H]1C=O**

| conformer | shape | ΔE (kJ/mol) |
| --- | --- | --- |
| 1 | H17-N1-C2-O3 12°; N1-C2-N4-C5 -29°; C2-N4-C5-C6 -111°; C7-C8-O9-C10 165°; C8-O9-C10-C11 178°; N4 on C5 equatorial; O9 on C8 axial; C15 on C14 equatorial; hydrogen bond N1-H···O16 2.05 Å | 0.00 |
| 2 | H17-N1-C2-O3 14°; N1-C2-N4-C5 -173°; C2-N4-C5-C6 -170°; C7-C8-O9-C10 167°; C8-O9-C10-C11 -168°; N4 on C5 axial; O9 on C8 equatorial; C15 on C14 axial | 7.27 |
| 3 | H17-N1-C2-O3 -150°; N1-C2-N4-C5 168°; C2-N4-C5-C6 -77°; C7-C8-O9-C10 164°; C8-O9-C10-C11 -166°; N4 on C5 axial; O9 on C8 equatorial; C15 on C14 axial | 7.97 |
| 4 | H17-N1-C2-O3 150°; N1-C2-N4-C5 -169°; C2-N4-C5-C6 62°; C7-C8-O9-C10 66°; C8-O9-C10-C11 164°; N4 on C5 equatorial; O9 on C8 axial; C15 on C14 equatorial | 9.74 |
| 5 | H17-N1-C2-O3 152°; N1-C2-N4-C5 -170°; C2-N4-C5-C6 -150°; C7-C8-O9-C10 156°; C8-O9-C10-C11 -91°; N4 on C5 equatorial; O9 on C8 axial; C15 on C14 equatorial | 17.69 |

**C=C(/C=C/Cc1ccccc1)CC(=O)O**

| conformer | shape | ΔE (kJ/mol) |
| --- | --- | --- |
| 1 | C1-C2-C3-C4 -177°; C3-C4-C5-C6 118°; C4-C5-C6-C7 144°; C1-C2-C12-C13 -114°; C2-C12-C13-O14 26° | 0.00 |
| 2 | C1-C2-C3-C4 177°; C3-C4-C5-C6 -2°; C4-C5-C6-C7 88°; C1-C2-C12-C13 114°; C2-C12-C13-O14 122° | 0.61 |
| 3 | C1-C2-C3-C4 178°; C3-C4-C5-C6 118°; C4-C5-C6-C7 121°; C1-C2-C12-C13 113°; C2-C12-C13-O14 124° | 1.57 |
| 4 | C1-C2-C3-C4 179°; C3-C4-C5-C6 -116°; C4-C5-C6-C7 -81°; C1-C2-C12-C13 116°; C2-C12-C13-O14 129° | 2.41 |
| 5 | C1-C2-C3-C4 179°; C3-C4-C5-C6 0°; C4-C5-C6-C7 89°; C1-C2-C12-C13 111°; C2-C12-C13-O14 -32° | 2.65 |